Bonds broken and formed, calculated (isolated molecules, 298.15 K, bond dissociation enthalpies in kJ/mol, from a machine-learned potential, ±1.8 kJ/mol)

C=C(C)C#N + ClCl -> Cl + CC(C#N)=CCl; broken H-C in C=C(C)C#N 474.8, Cl-Cl in ClCl 242.0; formed H-Cl in Cl 431.1, C-Cl in CC(C#N)=CCl 403.0; ΔH 716.8 - 834.1 = -117.3 kJ/mol